# Calculated bond strengths (isolated molecules, 298.15 K, ±0.02 eV)

## NC(=O)c1ncc(C=O)cn1

{"bond": "C-H", "radicals_formed": "NC(=O)c1ncc([C]=O)cn1 + [H]", "bond_dissociation_enthalpy_ev": 3.962}
{"bond": "C-C", "radicals_formed": "N[C]=O + O=Cc1cn[c]nc1", "bond_dissociation_enthalpy_ev": 4.175}
{"bond": "C-C", "radicals_formed": "NC(=O)c1nc[c]cn1 + [CH]=O", "bond_dissociation_enthalpy_ev": 4.263}
{"bond": "C-N", "radicals_formed": "[NH2] + O=[C]c1ncc(C=O)cn1", "bond_dissociation_enthalpy_ev": 4.408}
{"bond": "C-H", "radicals_formed": "NC(=O)c1n[c]c(C=O)cn1 + [H]", "bond_dissociation_enthalpy_ev": 4.622}
{"bond": "N-H", "radicals_formed": "[NH]C(=O)c1ncc(C=O)cn1 + [H]", "bond_dissociation_enthalpy_ev": 5.031}

## COP(=O)(CC(=O)NC[N+](=O)[O-])OC

{"bond": "C-N", "radicals_formed": "[CH2]NC(=O)CP(=O)(OC)OC + O=[N+][O-]", "bond_dissociation_enthalpy_ev": 2.445}
{"bond": "C-H", "radicals_formed": "COP(=O)(CC(=O)N[CH][N+](=O)[O-])OC + [H]", "bond_dissociation_enthalpy_ev": 3.944}
{"bond": "C-P", "radicals_formed": "CO[P](=O)OC + [CH2]C(=O)NC[N+](=O)[O-]", "bond_dissociation_enthalpy_ev": 4.012}
{"bond": "C-C", "radicals_formed": "[CH2]P(=O)(OC)OC + O=[C]NC[N+](=O)[O-]", "bond_dissociation_enthalpy_ev": 4.128}
{"bond": "C-O", "radicals_formed": "[CH3] + COP([O])(=O)CC(=O)NC[N+](=O)[O-]", "bond_dissociation_enthalpy_ev": 4.153}
{"bond": "C-H", "radicals_formed": "COP(=O)([CH]C(=O)NC[N+](=O)[O-])OC + [H]", "bond_dissociation_enthalpy_ev": 4.228}
{"bond": "C-H", "radicals_formed": "[CH2]OP(=O)(CC(=O)NC[N+](=O)[O-])OC + [H]", "bond_dissociation_enthalpy_ev": 4.364}
{"bond": "C-N", "radicals_formed": "COP(=O)(CC([NH])=O)OC + [CH2][N+](=O)[O-]", "bond_dissociation_enthalpy_ev": 4.368}
{"bond": "C-N", "radicals_formed": "COP(=O)(C[C]=O)OC + [NH]C[N+](=O)[O-]", "bond_dissociation_enthalpy_ev": 4.439}
{"bond": "O-P", "radicals_formed": "C[O] + CO[P](=O)CC(=O)NC[N+](=O)[O-]", "bond_dissociation_enthalpy_ev": 4.804}
{"bond": "N-H", "radicals_formed": "COP(=O)(CC(=O)[N]C[N+](=O)[O-])OC + [H]", "bond_dissociation_enthalpy_ev": 5.007}

## CCC(O)(Cc1ccc(N)cc1)OC

{"bond": "C-C", "radicals_formed": "CC[C](O)OC + [CH2]c1ccc(N)cc1", "bond_dissociation_enthalpy_ev": 3.310}
{"bond": "C-O", "radicals_formed": "CCC([O])(O)Cc1ccc(N)cc1 + [CH3]", "bond_dissociation_enthalpy_ev": 3.625}
{"bond": "C-C", "radicals_formed": "[CH2]C + CO[C](O)Cc1ccc(N)cc1", "bond_dissociation_enthalpy_ev": 3.854}
{"bond": "C-H", "radicals_formed": "CCC(O)([CH]c1ccc(N)cc1)OC + [H]", "bond_dissociation_enthalpy_ev": 3.885}
{"bond": "C-O", "radicals_formed": "CC[C](O)Cc1ccc(N)cc1 + C[O]", "bond_dissociation_enthalpy_ev": 3.910}
{"bond": "N-H", "radicals_formed": "CCC(O)(Cc1ccc([NH])cc1)OC + [H]", "bond_dissociation_enthalpy_ev": 3.924}
{"bond": "C-C", "radicals_formed": "[CH3] + [CH2]C(O)(Cc1ccc(N)cc1)OC", "bond_dissociation_enthalpy_ev": 3.937}
{"bond": "C-H", "radicals_formed": "[CH2]OC(O)(CC)Cc1ccc(N)cc1 + [H]", "bond_dissociation_enthalpy_ev": 4.162}
{"bond": "C-H", "radicals_formed": "C[CH]C(O)(Cc1ccc(N)cc1)OC + [H]", "bond_dissociation_enthalpy_ev": 4.299}
{"bond": "C-H", "radicals_formed": "[CH2]CC(O)(Cc1ccc(N)cc1)OC + [H]", "bond_dissociation_enthalpy_ev": 4.373}
{"bond": "C-O", "radicals_formed": "CC[C](Cc1ccc(N)cc1)OC + [OH]", "bond_dissociation_enthalpy_ev": 4.404}
{"bond": "C-N", "radicals_formed": "CCC(O)(Cc1cc[c]cc1)OC + [NH2]", "bond_dissociation_enthalpy_ev": 4.516}
{"bond": "C-C", "radicals_formed": "[CH2]C(O)(CC)OC + Nc1cc[c]cc1", "bond_dissociation_enthalpy_ev": 4.601}
{"bond": "O-H", "radicals_formed": "CCC([O])(Cc1ccc(N)cc1)OC + [H]", "bond_dissociation_enthalpy_ev": 4.608}
{"bond": "C-H", "radicals_formed": "CCC(O)(Cc1[c]cc(N)cc1)OC + [H]", "bond_dissociation_enthalpy_ev": 4.876}
{"bond": "C-H", "radicals_formed": "CCC(O)(Cc1c[c]c(N)cc1)OC + [H]", "bond_dissociation_enthalpy_ev": 4.907}

## COCC(=N)OC(C)=O

{"bond": "C-O", "radicals_formed": "C[O] + [CH2]C(=N)OC(C)=O", "bond_dissociation_enthalpy_ev": 3.334}
{"bond": "C-O", "radicals_formed": "[CH3] + CC(=O)OC(=N)C[O]", "bond_dissociation_enthalpy_ev": 3.639}
{"bond": "C-O", "radicals_formed": "COCC(=N)[O] + C[C]=O", "bond_dissociation_enthalpy_ev": 3.717}
{"bond": "C-H", "radicals_formed": "CO[CH]C(=N)OC(C)=O + [H]", "bond_dissociation_enthalpy_ev": 3.720}
{"bond": "C-C", "radicals_formed": "[CH2]OC + CC(=O)O[C]=N", "bond_dissociation_enthalpy_ev": 3.863}
{"bond": "C-O", "radicals_formed": "COC[C]=N + CC([O])=O", "bond_dissociation_enthalpy_ev": 3.971}
{"bond": "C-C", "radicals_formed": "COCC(=N)O[C]=O + [CH3]", "bond_dissociation_enthalpy_ev": 3.987}
{"bond": "C-H", "radicals_formed": "[CH2]OCC(=N)OC(C)=O + [H]", "bond_dissociation_enthalpy_ev": 4.206}
{"bond": "N-H", "radicals_formed": "COCC(=[N])OC(C)=O + [H]", "bond_dissociation_enthalpy_ev": 4.274}
{"bond": "C-H", "radicals_formed": "[CH2]C(=O)OC(=N)COC + [H]", "bond_dissociation_enthalpy_ev": 4.288}

## COC(=O)n1cnnn1

{"bond": "C-O", "radicals_formed": "[CH3] + [O]C(=O)n1cnnn1", "bond_dissociation_enthalpy_ev": 4.012}
{"bond": "C-N", "radicals_formed": "CO[C]=O + C1=NN=N[N]1", "bond_dissociation_enthalpy_ev": 4.341}
{"bond": "C-H", "radicals_formed": "[CH2]OC(=O)n1cnnn1 + [H]", "bond_dissociation_enthalpy_ev": 4.379}
{"bond": "C-O", "radicals_formed": "C[O] + O=[C]n1cnnn1", "bond_dissociation_enthalpy_ev": 4.498}
{"bond": "C-H", "radicals_formed": "COC(=O)n1[c]nnn1 + [H]", "bond_dissociation_enthalpy_ev": 5.293}

## CC(=O)NCC(C)N(C)C

{"bond": "C-C", "radicals_formed": "[CH2]NC(C)=O + C[CH]N(C)C", "bond_dissociation_enthalpy_ev": 3.327}
{"bond": "C-N", "radicals_formed": "C[N]C(C)CNC(C)=O + [CH3]", "bond_dissociation_enthalpy_ev": 3.360}
{"bond": "C-N", "radicals_formed": "C[CH]CNC(C)=O + C[N]C", "bond_dissociation_enthalpy_ev": 3.465}
{"bond": "C-C", "radicals_formed": "CC(=O)NC[CH]N(C)C + [CH3]", "bond_dissociation_enthalpy_ev": 3.580}
{"bond": "C-C", "radicals_formed": "[CH3] + CC(CN[C]=O)N(C)C", "bond_dissociation_enthalpy_ev": 3.819}
{"bond": "C-H", "radicals_formed": "CC(=O)N[CH]C(C)N(C)C + [H]", "bond_dissociation_enthalpy_ev": 3.980}
{"bond": "C-H", "radicals_formed": "[CH2]N(C)C(C)CNC(C)=O + [H]", "bond_dissociation_enthalpy_ev": 3.991}
{"bond": "C-H", "radicals_formed": "C[C](CNC(C)=O)N(C)C + [H]", "bond_dissociation_enthalpy_ev": 4.052}
{"bond": "C-N", "radicals_formed": "C[C]=O + CC(C[NH])N(C)C", "bond_dissociation_enthalpy_ev": 4.239}
{"bond": "C-N", "radicals_formed": "CC([NH])=O + [CH2]C(C)N(C)C", "bond_dissociation_enthalpy_ev": 4.247}
{"bond": "C-H", "radicals_formed": "[CH2]C(=O)NCC(C)N(C)C + [H]", "bond_dissociation_enthalpy_ev": 4.268}
{"bond": "C-H", "radicals_formed": "[CH2]C(CNC(C)=O)N(C)C + [H]", "bond_dissociation_enthalpy_ev": 4.425}
{"bond": "N-H", "radicals_formed": "CC(=O)[N]CC(C)N(C)C + [H]", "bond_dissociation_enthalpy_ev": 4.714}

## CN(C)c1nc(S(C)(=O)=O)c[nH]1

{"bond": "C-N", "radicals_formed": "[CH3] + C[N]c1nc(S(C)(=O)=O)c[nH]1", "bond_dissociation_enthalpy_ev": 2.933}
{"bond": "C-S", "radicals_formed": "CN(C)c1nc([S](=O)=O)c[nH]1 + [CH3]", "bond_dissociation_enthalpy_ev": 3.170}
{"bond": "N-H", "radicals_formed": "CN(C)C1=NC(S(C)(=O)=O)=C[N]1 + [H]", "bond_dissociation_enthalpy_ev": 3.422}
{"bond": "C-S", "radicals_formed": "CN(C)c1n[c]c[nH]1 + C[S](=O)=O", "bond_dissociation_enthalpy_ev": 3.848}
{"bond": "C-H", "radicals_formed": "[CH2]N(C)c1nc(S(C)(=O)=O)c[nH]1 + [H]", "bond_dissociation_enthalpy_ev": 3.967}
{"bond": "C-N", "radicals_formed": "C[N]C + CS(=O)(=O)c1c[nH][c]n1", "bond_dissociation_enthalpy_ev": 4.527}
{"bond": "C-H", "radicals_formed": "[CH2]S(=O)(=O)c1c[nH]c(N(C)C)n1 + [H]", "bond_dissociation_enthalpy_ev": 4.536}
{"bond": "C-H", "radicals_formed": "CN(C)c1nc(S(C)(=O)=O)[c][nH]1 + [H]", "bond_dissociation_enthalpy_ev": 5.318}

## CP(C)C1C=COC=C1

{"bond": "C-P", "radicals_formed": "C[P]C + [CH]1C=COC=C1", "bond_dissociation_enthalpy_ev": 2.075}
{"bond": "C-H", "radicals_formed": "CP(C)[C]1C=COC=C1 + [H]", "bond_dissociation_enthalpy_ev": 3.181}
{"bond": "C-P", "radicals_formed": "[CH3] + C[P]C1C=COC=C1", "bond_dissociation_enthalpy_ev": 3.214}
{"bond": "C-H", "radicals_formed": "[CH2]P(C)C1C=COC=C1 + [H]", "bond_dissociation_enthalpy_ev": 4.197}
{"bond": "C-H", "radicals_formed": "CP(C)C1[C]=COC=C1 + [H]", "bond_dissociation_enthalpy_ev": 4.891}
{"bond": "C-H", "radicals_formed": "CP(C)C1C=[C]OC=C1 + [H]", "bond_dissociation_enthalpy_ev": 4.905}